Bond dissociation enthalpies (computed, gas phase, 298.15 K, some bonds left out, ±0.5 kcal/mol)

**C#Cc1coc(C(=O)O)n1**

{"bond": "C-C", "radicals_formed": "[C]#C + O=C(O)c1n[c]co1", "bond_dissociation_enthalpy_kcal_per_mol": 145.2}
{"bond": "C-C", "radicals_formed": "C#Cc1co[c]n1 + O=[C]O", "bond_dissociation_enthalpy_kcal_per_mol": 108.3}
{"bond": "C-O", "radicals_formed": "C#Cc1coc([C]=O)n1 + [OH]", "bond_dissociation_enthalpy_kcal_per_mol": 110.2}
{"bond": "C-H", "radicals_formed": "[C]#Cc1coc(C(=O)O)n1 + [H]", "bond_dissociation_enthalpy_kcal_per_mol": 132.4}
{"bond": "C-H", "radicals_formed": "C#Cc1[c]oc(C(=O)O)n1 + [H]", "bond_dissociation_enthalpy_kcal_per_mol": 122.8}
{"bond": "O-H", "radicals_formed": "C#Cc1coc(C([O])=O)n1 + [H]", "bond_dissociation_enthalpy_kcal_per_mol": 112.2}

**Brc1cc(Cc2ccccc2)n[nH]1**

{"bond": "C-Br", "radicals_formed": "[Br] + [c]1cc(Cc2ccccc2)n[nH]1", "bond_dissociation_enthalpy_kcal_per_mol": 85.8}
{"bond": "C-C", "radicals_formed": "Brc1c[c]n[nH]1 + [CH2]c1ccccc1", "bond_dissociation_enthalpy_kcal_per_mol": 96.9}
{"bond": "C-C", "radicals_formed": "[CH2]c1cc(Br)[nH]n1 + [c]1ccccc1", "bond_dissociation_enthalpy_kcal_per_mol": 93.0}
{"bond": "C-H", "radicals_formed": "Brc1[c]c(Cc2ccccc2)n[nH]1 + [H]", "bond_dissociation_enthalpy_kcal_per_mol": 121.6}
{"bond": "C-H", "radicals_formed": "Brc1cc([CH]c2ccccc2)n[nH]1 + [H]", "bond_dissociation_enthalpy_kcal_per_mol": 83.4}
{"bond": "C-H", "radicals_formed": "Brc1cc(Cc2[c]cccc2)n[nH]1 + [H]", "bond_dissociation_enthalpy_kcal_per_mol": 112.5}
{"bond": "C-H", "radicals_formed": "Brc1cc(Cc2c[c]ccc2)n[nH]1 + [H]", "bond_dissociation_enthalpy_kcal_per_mol": 112.4}
{"bond": "C-H", "radicals_formed": "Brc1cc(Cc2cc[c]cc2)n[nH]1 + [H]", "bond_dissociation_enthalpy_kcal_per_mol": 112.8}
{"bond": "N-H", "radicals_formed": "BrC1=CC(Cc2ccccc2)=N[N]1 + [H]", "bond_dissociation_enthalpy_kcal_per_mol": 101.7}

**O=CC1COC(ON=O)C1**

{"bond": "C-C", "radicals_formed": "[CH]=O + O=NOC1C[CH]CO1", "bond_dissociation_enthalpy_kcal_per_mol": 81.1}
{"bond": "C-O", "radicals_formed": "O=CC1C[CH]OC1 + [O]N=O", "bond_dissociation_enthalpy_kcal_per_mol": 62.6}
{"bond": "N-O", "radicals_formed": "[O]C1CC(C=O)CO1 + [N]=O", "bond_dissociation_enthalpy_kcal_per_mol": 40.1}
{"bond": "C-H", "radicals_formed": "O=[C]C1COC(ON=O)C1 + [H]", "bond_dissociation_enthalpy_kcal_per_mol": 90.0}
{"bond": "C-H", "radicals_formed": "O=C[C]1COC(ON=O)C1 + [H]", "bond_dissociation_enthalpy_kcal_per_mol": 88.6}
{"bond": "C-H", "radicals_formed": "O=CC1[CH]OC(ON=O)C1 + [H]", "bond_dissociation_enthalpy_kcal_per_mol": 95.2}
{"bond": "C-H", "radicals_formed": "O=CC1[CH]C(ON=O)OC1 + [H]", "bond_dissociation_enthalpy_kcal_per_mol": 100.2}